## Computed proton affinities (gas phase, 298.15 K, from a machine-learned potential, ±0.02 eV)

### NC12CCC([N+](=O)[O-])CCC1SC2

| ion formed | atom | proton affinity (eV) |
| --- | --- | --- |
| [NH3+]C12CCC([N+](=O)[O-])CCC1SC2 | N | 9.511 |
| NC12CCC([N+](=O)[O-])CCC1[SH+]C2 | S | 8.582 |

### CCC=CC(=O)CC(F)(F)F

| ion formed | atom | proton affinity (eV) |
| --- | --- | --- |
| CCC=CC(=[OH+])CC(F)(F)F | O | 8.683 |

### C=CCCC(C)CO

| ion formed | atom | proton affinity (eV) |
| --- | --- | --- |
| C=CCCC(C)C[OH2+] | O | 8.642 |